Bonds broken and formed, computed (isolated molecules, 298.15 K, bond dissociation enthalpies in kcal/mol, ±0.5 kcal/mol)

COCCN=C[SiH3] + Cl (hydrogen chloride) -> [SiH3]C=NCCCl + CO (methanol); broken C-O in COCCN=C[SiH3] 86.5, Cl-H in Cl (hydrogen chloride) 103.0; formed C-Cl in [SiH3]C=NCCCl 85.4, O-H in CO (methanol) 104.7; ΔH 189.5 - 190.1 = -0.6 kcal/mol

COCN=CC(N)=O + ClCl (chlorine) -> NC(=O)C=NCOCCl + Cl (hydrogen chloride); broken C-H in COCN=CC(N)=O 96.6, Cl-Cl in ClCl (chlorine) 57.8; formed C-Cl in NC(=O)C=NCOCCl 82.1, H-Cl in Cl (hydrogen chloride) 103.0; ΔH 154.4 - 185.1 = -30.7 kcal/mol

COCN=CC1CCC1 + Cl (hydrogen chloride) -> ClC1CCC1 (chlorocyclobutane) + C=NCOC; broken C-C in COCN=CC1CCC1 91.3, Cl-H in Cl (hydrogen chloride) 103.0; formed C-Cl in ClC1CCC1 (chlorocyclobutane) 87.2, C-H in C=NCOC 97.9; ΔH 194.3 - 185.1 = 9.2 kcal/mol

COCN=CCC(C)=O + C (methane) -> CCN=CCC(C)=O + CO (methanol); broken C-O in COCN=CCC(C)=O 75.4, C-H in C (methane) 104.7; formed C-C in CCN=CCC(C)=O 78.3, O-H in CO (methanol) 104.7; ΔH 180.1 - 183.0 = -2.9 kcal/mol